## Bond strengths (computed, gas phase, 298.15 K, some bonds left out, ±2 kJ/mol)

### c1cc2n[nH]nc2cn1

bond: radicals formed | bond dissociation enthalpy (kJ/mol)
- C-H: [c]1cncc2n[nH]nc12 + [H] | 480
- C-H: [c]1cc2n[nH]nc2cn1 + [H] | 457
- C-H: [c]1nccc2n[nH]nc12 + [H] | 446
- N-H: c1cc2c(cn1)=N[N]N=2 + [H] | 437

### c1cc2n[nH]nc2nn1

- C-H: [c]1cnnc2n[nH]nc12 + [H] | 469
- C-H: [c]1cc2n[nH]nc2nn1 + [H] | 465
- N-H: c1cc2c(nn1)=N[N]N=2 + [H] | 446

### c1cc2nc(CNc3nnc[nH]3)cnc2nn1

- C-H: [c]1nnc(NCc2cnc3nnccc3n2)[nH]1 + [H] | 495
- C-H: [c]1cnnc2ncc(CNc3nnc[nH]3)nc12 + [H] | 471
- C-H: [c]1cc2nc(CNc3nnc[nH]3)cnc2nn1 + [H] | 464
- C-N: [NH]Cc1cnc2nnccc2n1 + [c]1nnc[nH]1 | 460
- C-H: [c]1nc2nnccc2nc1CNc1nnc[nH]1 + [H] | 444
- C-C: [c]1cnc2nnccc2n1 + [CH2]Nc1nnc[nH]1 | 392
- N-H: c1cc2nc(C[N]c3nnc[nH]3)cnc2nn1 + [H] | 367
- N-H: C1=NN=C(NCc2cnc3nnccc3n2)[N]1 + [H] | 354
- C-H: [CH](Nc1nnc[nH]1)c1cnc2nnccc2n1 + [H] | 312
- C-N: [CH2]c1cnc2nnccc2n1 + [NH]c1nnc[nH]1 | 250

### c1cc2nc(OCC3CCOC3)ccc2nn1

- C-H: [c]1cc(OCC2CCOC2)nc2ccnnc12 + [H] | 482
- C-H: [c]1cc2nnccc2nc1OCC1CCOC1 + [H] | 479
- C-H: [c]1cnnc2ccc(OCC3CCOC3)nc12 + [H] | 475
- C-H: [c]1cc2nc(OCC3CCOC3)ccc2nn1 + [H] | 462
- C-O: [c]1ccc2nnccc2n1 + [O]CC1CCOC1 | 448
- C-H: [CH]1COCC1COc1ccc2nnccc2n1 + [H] | 412
- C-H: [CH](Oc1ccc2nnccc2n1)C1CCOC1 + [H] | 412
- C-H: c1cc2nc(OC[C]3CCOC3)ccc2nn1 + [H] | 409
- C-H: [CH]1CC(COc2ccc3nnccc3n2)CO1 + [H] | 393
- C-H: [CH]1OCCC1COc1ccc2nnccc2n1 + [H] | 393
- C-C: [CH2]Oc1ccc2nnccc2n1 + [CH]1CCOC1 | 368
- C-O: [O]c1ccc2nnccc2n1 + [CH2]C1CCOC1 | 342

### c1cc2nc[nH]c2cn1

- C-H: [c]1nc2ccncc2[nH]1 + [H] | 485
- C-H: [c]1cncc2[nH]cnc12 + [H] | 481
- C-H: [c]1cc2nc[nH]c2cn1 + [H] | 454
- C-H: [c]1nccc2nc[nH]c12 + [H] | 443
- N-H: C1=Nc2ccncc2[N]1 + [H] | 422

### c1cc2nc[nH]c2nn1

- C-H: [c]1nc2ccnnc2[nH]1 + [H] | 485
- C-H: [c]1cnnc2[nH]cnc12 + [H] | 474
- C-H: [c]1cc2nc[nH]c2nn1 + [H] | 459
- N-H: C1=Nc2ccnnc2[N]1 + [H] | 457

### c1cc2ncnc(N(CCc3nnns3)Cc3nnno3)c2nn1

- C-H: [c]1cnnc2c(N(CCc3nnns3)Cc3nnno3)ncnc12 + [H] | 478
- C-H: [c]1cc2ncnc(N(CCc3nnns3)Cc3nnno3)c2nn1 + [H] | 465
- C-C: [CH2]CN(Cc1nnno1)c1ncnc2ccnnc12 + [c]1nnns1 | 464
- C-H: [c]1nc(N(CCc2nnns2)Cc2nnno2)c2nnccc2n1 + [H] | 453
- C-N: [c]1ncnc2ccnnc12 + C(Cc1nnns1)[N]Cc1nnno1 | 442
- C-H: [CH](Cc1nnns1)N(Cc1nnno1)c1ncnc2ccnnc12 + [H] | 403
- C-H: [CH](CN(Cc1nnno1)c1ncnc2ccnnc12)c1nnns1 + [H] | 378
- C-N: c1cc2ncnc([N]Cc3nnno3)c2nn1 + [CH2]Cc1nnns1 | 374
- C-H: [CH](c1nnno1)N(CCc1nnns1)c1ncnc2ccnnc12 + [H] | 368
- C-N: c1cc2ncnc([N]CCc3nnns3)c2nn1 + [CH2]c1nnno1 | 315
- C-C: [CH2]N(Cc1nnno1)c1ncnc2ccnnc12 + [CH2]c1nnns1 | 314